Effects of one substituent, computed (isolated molecules, 298.15 K, ±2 kJ/mol):

**Bond dissociation enthalpy**

substituent      molecule             product                      bond dissociation enthalpy (kJ/mol)
phenyl           c1ccc(-c2ncccn2)cc1  [c]1ccnc(-c2ccccc2)n1 + [H]  443
acetyl           CC(=O)c1ncccn1       CC(=O)c1n[c]ccn1 + [H]       445
amino            Nc1ncccn1            Nc1n[c]ccn1 + [H]            445
methoxycarbonyl  COC(=O)c1ncccn1      COC(=O)c1n[c]ccn1 + [H]      446
acetamido        CC(=O)Nc1ncccn1      CC(=O)Nc1n[c]ccn1 + [H]      447
carboxy          O=C(O)c1ncccn1       O=C(O)c1n[c]ccn1 + [H]       449
chloro           Clc1ncccn1           Clc1n[c]ccn1 + [H]           450
methylsulfonyl   CS(=O)(=O)c1ncccn1   CS(=O)(=O)c1n[c]ccn1 + [H]   451

substituent        molecule                  product                            bond dissociation enthalpy (kJ/mol)
carbamoyl          COS(=O)(=O)OCC(N)=O       COS(=O)(=O)O[CH]C(N)=O + [H]       397
trimethylsilyl     COS(=O)(=O)OC[Si](C)(C)C  COS(=O)(=O)O[CH][Si](C)(C)C + [H]  400
dimethylphosphino  COS(=O)(=O)OCP(C)C        COS(=O)(=O)O[CH]P(C)C + [H]        407
oxiranyl           COS(=O)(=O)OCC1CO1        COS(=O)(=O)O[CH]C1CO1 + [H]        411
cyclopropyl        COS(=O)(=O)OCC1CC1        COS(=O)(=O)O[CH]C1CC1 + [H]        412
methoxy            COCOS(=O)(=O)OC           CO[CH]OS(=O)(=O)OC + [H]           417
hydroxymethyl      COS(=O)(=O)OCCO           COS(=O)(=O)O[CH]CO + [H]           423
fluoro             COS(=O)(=O)OCF            COS(=O)(=O)O[CH]F + [H]            430

**Deprotonation enthalpy**

substituent    molecule                  product                      deprotonation enthalpy (kJ/mol)
carbamoyl      CCC(=O)Nc1cccc(C(N)=O)c1  CCC(=O)[N-]c1cccc(C(N)=O)c1  1429
carboxy        CCC(=O)Nc1cccc(C(=O)O)c1  CCC(=O)[N-]c1cccc(C(=O)O)c1  1433
hydroxymethyl  CCC(=O)Nc1cccc(CO)c1      CCC(=O)[N-]c1cccc(CO)c1      1444
hydroxy        CCC(=O)Nc1cccc(O)c1       CCC(=O)[N-]c1cccc(O)c1       1450
aminomethyl    CCC(=O)Nc1cccc(CN)c1      CCC(=O)[N-]c1cccc(CN)c1      1450
vinyl          C=Cc1cccc(NC(=O)CC)c1     C=Cc1cccc([N-]C(=O)CC)c1     1452
isopropyl      CCC(=O)Nc1cccc(C(C)C)c1   CCC(=O)[N-]c1cccc(C(C)C)c1   1458
methyl         CCC(=O)Nc1cccc(C)c1       CCC(=O)[N-]c1cccc(C)c1       1461